# Vibrations (calculated, gas phase, harmonic)

## CS(=O)(=O)[C@H](N)C(=O)NCC(F)(F)F, C5H9F3N2O3S

Vibrational wavenumbers, cm⁻¹: 20, 34, 50, 57, 73, 145, 182, 203, 233, 249, 260, 290, 318, 338, 345, 373, 441, 480, 514, 537, 545, 565, 589, 649, 678, 734, 789, 804, 854, 888, 945, 984, 994, 1012, 1104, 1148, 1172, 1201, 1208, 1212, 1235, 1262, 1309, 1339, 1355, 1365, 1408, 1434, 1450, 1461, 1479, 1572, 1672, 1752, 3066, 3086, 3097, 3154, 3166, 3207, 3479, 3584, 3601
Zero-point energy: 435 kJ/mol
Entropy at 298.15 K (vibrations below 60 cm^-1 counted as 60): 510.7 J/(mol K)
Rotational constants (GHz): 1.323, 0.301, 0.293

## C=C[C@]1(O)CCc2c([N+](=O)[O-])csc21, C9H9NO3S

Vibrational wavenumbers, cm⁻¹: 55, 59, 75, 119, 160, 166, 231, 247, 273, 295, 332, 343, 404, 417, 420, 510, 541, 589, 632, 652, 680, 700, 741, 766, 809, 817, 884, 901, 953, 962, 975, 995, 1022, 1038, 1069, 1090, 1142, 1175, 1209, 1235, 1267, 1309, 1321, 1327, 1357, 1384, 1450, 1464, 1476, 1489, 1503, 1566, 1603, 1691, 3068, 3070, 3123, 3136, 3152, 3164, 3251, 3267, 3814
Zero-point energy: 448 kJ/mol
Entropy at 298.15 K (vibrations below 60 cm^-1 counted as 60): 468.9 J/(mol K)
Rotational constants (GHz): 1.316, 0.421, 0.343